**Proton affinities, calculated (gas phase, 298.15 K, machine-learned potential, ±0.02 eV)**

CCC(=O)CN(C)C:

| ion formed | atom | proton affinity (eV) |
| --- | --- | --- |
| CCC(=O)C[NH+](C)C | N | 10.011 |

CCC(=O)CS:

| ion formed | atom | proton affinity (eV) |
| --- | --- | --- |
| CCC(=[OH+])CS | O | 8.565 |

CCCC(=O)CC:

| ion formed | atom | proton affinity (eV) |
| --- | --- | --- |
| CCCC(=[OH+])CC | O | 8.689 |

CCCC(=O)CC#N:

| ion formed | atom | proton affinity (eV) |
| --- | --- | --- |
| CCCC(=O)CC#[NH+] | N | 8.225 |
| CCCC(=[OH+])CC#N | O | 8.119 |